## Calculated bonds broken and formed (gas phase, 298.15 K, bond dissociation enthalpies in kJ/mol, ±1.9 kJ/mol)

N=CCCC(=O)O + N -> N=CCCC(N)=O + O
Broken: C-O in N=CCCC(=O)O 459.8, N-H in N 448.6
Formed: C-N in N=CCCC(N)=O 418.5, O-H in O 496.4
ΔH = 908.4 - 914.9 = -6.5 kJ/mol